Conformers (calculated, isolated molecules, atoms numbered as in the SMILES, hydrogens last, ±0.004 eV)

COC(=O)CC(=O)/C=C\CC=O

{"conformer": "1", "shape": "C1-O2-C3-O4 -1°; O2-C3-C5-C6 -179°; C3-C5-C6-O7 115°; C5-C6-C8-C9 -175°; C8-C9-C10-C11 177°", "delta_e_ev": 0.000}
{"conformer": "2", "shape": "C1-O2-C3-O4 0°; O2-C3-C5-C6 -171°; C3-C5-C6-O7 112°; C5-C6-C8-C9 -174°; C8-C9-C10-C11 175°", "delta_e_ev": 0.000}
{"conformer": "3", "shape": "C1-O2-C3-O4 1°; O2-C3-C5-C6 81°; C3-C5-C6-O7 -130°; C5-C6-C8-C9 -162°; C8-C9-C10-C11 -86°", "delta_e_ev": 0.014}
{"conformer": "4", "shape": "C1-O2-C3-O4 0°; O2-C3-C5-C6 171°; C3-C5-C6-O7 -113°; C5-C6-C8-C9 159°; C8-C9-C10-C11 86°", "delta_e_ev": 0.019}

C[S@@](=O)[C@@H]1C[C@@H]1/C=C\c1ccco1

{"conformer": "1", "shape": "C1-S2-C4-C5 154°; C5-C6-C7-C8 -180°; C7-C8-C9-C10 -177°", "delta_e_ev": 0.000}
{"conformer": "2", "shape": "C1-S2-C4-C5 -94°; C5-C6-C7-C8 153°; C7-C8-C9-C10 -179°", "delta_e_ev": 0.000}
{"conformer": "3", "shape": "C1-S2-C4-C5 155°; C5-C6-C7-C8 -178°; C7-C8-C9-C10 14°", "delta_e_ev": 0.005}
{"conformer": "4", "shape": "C1-S2-C4-C5 161°; C5-C6-C7-C8 64°; C7-C8-C9-C10 11°", "delta_e_ev": 0.131}

C[S@@](=O)[C@H]1C[C@@H]1/C=C/c1ccco1

{"conformer": "1", "shape": "C1-S2-C4-C5 -148°; C5-C6-C7-C8 149°; C7-C8-C9-C10 179°", "delta_e_ev": 0.000}
{"conformer": "2", "shape": "C1-S2-C4-C5 -147°; C5-C6-C7-C8 -90°; C7-C8-C9-C10 179°", "delta_e_ev": 0.066}
{"conformer": "3", "shape": "C1-S2-C4-C5 92°; C5-C6-C7-C8 148°; C7-C8-C9-C10 -178°", "delta_e_ev": 0.080}
{"conformer": "4", "shape": "C1-S2-C4-C5 -147°; C5-C6-C7-C8 -33°; C7-C8-C9-C10 -5°", "delta_e_ev": 0.132}
{"conformer": "5", "shape": "C1-S2-C4-C5 89°; C5-C6-C7-C8 -38°; C7-C8-C9-C10 179°", "delta_e_ev": 0.158}

C[S@@](=O)[C@H]1C[C@@H]1/C=C\c1ccco1

{"conformer": "1", "shape": "C1-S2-C4-C5 -143°; C5-C6-C7-C8 165°; C7-C8-C9-C10 -178°", "delta_e_ev": 0.000}
{"conformer": "2", "shape": "C1-S2-C4-C5 100°; C5-C6-C7-C8 178°; C7-C8-C9-C10 24°", "delta_e_ev": 0.059}
{"conformer": "3", "shape": "C1-S2-C4-C5 -148°; C5-C6-C7-C8 71°; C7-C8-C9-C10 8°", "delta_e_ev": 0.101}

CC(=O)NC[C@@](N)(C#N)CC#N

{"conformer": "1", "shape": "C1-C2-N4-C5 -177°; C2-N4-C5-C6 99°; N4-C5-C6-N7 60°; C5-C6-N7-H19 68°; C5-C6-C10-C11 176°", "delta_e_ev": 0.000}
{"conformer": "2", "shape": "C1-C2-N4-C5 175°; C2-N4-C5-C6 -95°; N4-C5-C6-N7 177°; C5-C6-N7-H19 55°; C5-C6-C10-C11 -75°", "delta_e_ev": 0.009}
{"conformer": "3", "shape": "C1-C2-N4-C5 -179°; C2-N4-C5-C6 95°; N4-C5-C6-N7 63°; C5-C6-N7-H19 -74°; C5-C6-C10-C11 80°", "delta_e_ev": 0.025}
{"conformer": "4", "shape": "C1-C2-N4-C5 -178°; C2-N4-C5-C6 -92°; N4-C5-C6-N7 46°; C5-C6-N7-H19 -67°; C5-C6-C10-C11 59°", "delta_e_ev": 0.050}
{"conformer": "5", "shape": "C1-C2-N4-C5 -179°; C2-N4-C5-C6 -94°; N4-C5-C6-N7 -167°; C5-C6-N7-H19 175°; C5-C6-C10-C11 71°", "delta_e_ev": 0.050}

C(=C/[C@@H]1CCC[C@@H](Cn2cnnn2)C1)/C1CCCCC1

{"conformer": "1", "shape": "C1-C2-C3-C4 -168°; C6-C7-C8-N9 -174°; C7-C8-N9-C10 79°; C2-C1-C15-C16 131°", "delta_e_ev": 0.000}
{"conformer": "2", "shape": "C1-C2-C3-C4 -116°; C6-C7-C8-N9 180°; C7-C8-N9-C10 73°; C2-C1-C15-C16 -119°", "delta_e_ev": 0.004}
{"conformer": "3", "shape": "C1-C2-C3-C4 -116°; C6-C7-C8-N9 -59°; C7-C8-N9-C10 -76°; C2-C1-C15-C16 133°", "delta_e_ev": 0.058}
{"conformer": "4", "shape": "C1-C2-C3-C4 -155°; C6-C7-C8-N9 -59°; C7-C8-N9-C10 -71°; C2-C1-C15-C16 118°", "delta_e_ev": 0.066}
{"conformer": "5", "shape": "C1-C2-C3-C4 -129°; C6-C7-C8-N9 -177°; C7-C8-N9-C10 -107°; C2-C1-C15-C16 107°", "delta_e_ev": 0.072}